Enthalpies of isomers (computed, gas phase, 298.15 K)

**C14H14F3N (±0.3 kcal/mol)**

| isomer | relative enthalpy (kcal/mol) |
| --- | --- |
| C#C[C@@H]1C[C@@H](C(F)(F)F)CCCc2ncccc21 | 0.0 |
| C#C[C@@H]1C[C@H](C(F)(F)F)CCCc2ncccc21 | 5.3 |

**C11H15Cl2N5 (±0.3 kcal/mol)**

| isomer | relative enthalpy (kcal/mol) |
| --- | --- |
| CN(c1cnncn1)[C@@H]1C[C@@H](Cl)[C@@]2(Cl)CCN[C@@H]12 | 0.0 |
| CN(c1cnncn1)[C@@H]1C[C@@H](Cl)[C@]2(Cl)CCN[C@H]12 | 1.6 |
| CN(c1cnncn1)[C@@H]1C[C@@H](Cl)[C@]2(Cl)CCN[C@@H]12 | 9.3 |
| CN(c1cnncn1)[C@@H]1C[C@@H](Cl)[C@@]2(Cl)CCN[C@H]12 | 13.3 |

**C7H12ClNO (±0.2 kcal/mol)**

| isomer | relative enthalpy (kcal/mol) |
| --- | --- |
| CC(=O)/C=C/N(C)CCCl | 0.0 |
| CC(=O)/C=C\N(C)CCCl | 3.9 |

**C5H7N3O3 (±0.5 kcal/mol)**

| isomer | relative enthalpy (kcal/mol) |
| --- | --- |
| N#C[C@@](N)(CC(=O)O)C(N)=O | 0.0 |
| COC(=O)NC(=O)NCC#N | 0.4 |
| CC(=O)NN(CC#N)C(=O)O | 23.2 |
| O=C(NCCO)c1ncno1 | 45.1 |
| CC(=O)N(CO)c1conn1 | 58.5 |
| OC[C@@H](O)Oc1ccnnn1 | 67.5 |
| CN(C)c1nc([N+](=O)[O-])co1 | 101.4 |
| C#CCNC(=O)NC[N+](=O)[O-] | 109.2 |

**C6H10O3S (±0.5 kcal/mol)**

| isomer | relative enthalpy (kcal/mol) |
| --- | --- |
| CC(=O)C[C@@H](CS)C(=O)O | 0.0 |
| CSC[C@@H](C(C)=O)C(=O)O | 4.8 |
| CS[C@@H](C=O)COC(C)=O | 16.6 |
| CSC[C@@H](C=O)OC(C)=O | 18.9 |
| C=C[C@@H](C=O)CS(C)(=O)=O | 43.0 |
| C=CC[C@@H](C=O)S(C)(=O)=O | 44.2 |

**C10H11NO3 (±0.2 kcal/mol)**

| isomer | relative enthalpy (kcal/mol) |
| --- | --- |
| COc1ccc(C/C(C=O)=N\O)cc1 | 0.0 |
| COc1ccc(C/C(C=O)=N/O)cc1 | 4.0 |